Reaction energies, calculated (gas phase, 298.15 K, ±3 kJ/mol)

{"reaction": "COCCNC(=O)CC(F)(F)F + O = COCCN + O=C(O)CC(F)(F)F", "type": "hydrolysis of the C(=O)-N bond", "delta_h_kj_per_mol": 36}
{"reaction": "COCCNC(=O)CC(F)(F)F + C = CCOC + CNC(=O)CC(F)(F)F", "type": "exchange of groups with methane", "delta_h_kj_per_mol": 23}
{"reaction": "NC(=O)c1ccnc(C=O)n1 + O = NC(=O)c1ccnc(C(O)O)n1", "type": "hydration of the carbonyl group", "delta_h_kj_per_mol": -38}
{"reaction": "NC(=O)c1ccnc(C=O)n1 + CO = COC(O)c1nccc(C(N)=O)n1", "type": "addition of methanol to the carbonyl group", "delta_h_kj_per_mol": -59}
{"reaction": "CNS(=O)(=O)c1cccc(F)c1 + ClCl = CNS(=O)(=O)c1ccc(Cl)c(F)c1 + Cl", "type": "chlorination of the aromatic ring", "delta_h_kj_per_mol": -107}
{"reaction": "CNS(=O)(=O)c1cccc(F)c1 + ClCl = CNS(=O)(=O)c1cc(F)ccc1Cl + Cl", "type": "chlorination of the aromatic ring", "delta_h_kj_per_mol": -109}
{"reaction": "CCC(O)(CC1CC1)OC + [H][H] = CCCCC(O)(CC)OC", "type": "opening of the three-membered ring with hydrogen", "delta_h_kj_per_mol": -146}
{"reaction": "CCC(O)(CC1CC1)OC + C = CCC(O)OC + CCC1CC1", "type": "exchange of groups with methane", "delta_h_kj_per_mol": 30}